Computed proton affinities (gas phase, 298.15 K, ±0.5 kcal/mol):

**C=Cc1ccnc(C(C)=O)c1**

ion formed               atom  proton affinity (kcal/mol)
C=Cc1cc[nH+]c(C(C)=O)c1  N     225.8
C=Cc1ccnc(C(C)=[OH+])c1  O     210.9

**[C-]#[N+]CN(C)C**

ion formed           atom  proton affinity (kcal/mol)
[C-]#[N+]C[NH+](C)C  N     210.0

**O=CCOC(=O)OCCl**

ion formed          atom  proton affinity (kcal/mol)
O=CCOC(=[OH+])OCCl  O     192.1
O=CC[OH+]C(=O)OCCl  O     175.3
O=CCOC(=O)[OH+]CCl  O     170.3

**CC(=O)NN1CCOC(O)C1**

ion formed              atom  proton affinity (kcal/mol)
CC(=O)N[NH+]1CCOC(O)C1  N     220.5
CC(=[OH+])NN1CCOC(O)C1  O     219.1

**C=Cc1cc(C(C)C)nc(NC(C)=O)n1**

ion formed                       atom  proton affinity (kcal/mol)
C=Cc1cc(C(C)C)[nH+]c(NC(C)=O)n1  N     235.6
C=Cc1cc(C(C)C)nc(NC(C)=O)[nH+]1  N     234.3
C=Cc1cc(C(C)C)nc(NC(C)=[OH+])n1  O     227.2